Geometry, calculated (gas phase, Å, at the energy minimum)

24
C11H12O
C -0.4108 -1.2603 -1.4761
O 2.1112 1.1698 0.4460
C 0.3724 -2.7363 0.7345
C -0.1452 -0.5948 -0.2775
H -1.6934 5.0380 0.8518
C -1.1566 2.8426 1.0248
H -0.5082 -3.1357 -2.5081
H 0.6763 -3.3057 1.6016
H -1.6890 0.8491 1.3722
C 1.1336 1.5381 -0.5104
C -0.2904 -2.6409 -1.5720
C 0.1039 -3.3845 -0.4645
C 0.2476 -1.3527 0.8280
H -0.7210 -0.6867 -2.3404
H -0.0678 1.2897 1.8951
H 0.1963 -4.4588 -0.5352
H 2.2630 0.2252 0.3598
H 1.0527 2.6224 -0.4555
C -0.2348 0.9106 -0.2264
H -0.9029 1.2346 -1.0281
H 0.4544 -0.8658 1.7711
C -1.4414 4.0098 0.9253
H 1.4545 1.2654 -1.5192
C -0.8044 1.4271 1.1032

Structure: C#CC[C@@H](CO)c1ccccc1

46
C17H23N3O2S
C -2.7413 2.7154 0.5812
C 0.1690 2.3744 0.4849
C 3.5188 -1.8047 0.9648
C -2.3780 -0.2971 -1.8481
H 1.8899 -2.6406 3.7006
C -0.4785 3.3057 1.5035
C -3.0259 0.6429 -0.8377
H 0.3840 -3.2740 1.0000
H 2.8212 -2.1038 -2.3272
H -2.2767 4.4837 1.7331
C -2.0971 1.7848 -0.4405
H -0.9925 0.6532 0.9913
H 0.1978 4.1254 1.7500
H 0.8141 -0.0922 -0.5322
S 0.2250 -3.1422 -1.8306
C 2.5037 -2.3285 2.8752
C -1.8042 3.8498 0.9813
H -2.1842 0.2412 -2.7816
C 1.3007 -2.8349 0.6337
H 0.0825 -1.2942 -3.0370
C -1.0568 -0.8361 -1.3155
H -1.6132 4.4813 0.1085
H -1.8715 2.3721 -1.3423
C -0.1227 0.3052 -0.9286
O 0.8232 -3.6908 -3.0043
N 3.7112 -1.7641 3.0585
H 4.1560 -1.5782 3.9397
H -3.6753 3.1145 0.1791
H -1.2663 -1.4470 -0.4334
H 1.1015 1.9626 0.8782
C 1.5139 -2.7038 -0.7115
N -0.4514 -1.7372 -2.3018
H -3.9569 1.0443 -1.2431
H 0.4292 2.9446 -0.4138
C 3.7113 -1.6947 -0.4358
H -3.2935 0.0780 0.0621
O -0.7569 -3.8517 -1.0772
H 4.6246 -1.2763 -0.8322
N 4.3655 -1.4293 1.9365
H -3.0044 2.1311 1.4699
H -0.6581 2.7528 2.4306
C 2.7139 -2.1460 -1.2523
H -3.0339 -1.1336 -2.0880
C -0.7687 1.2393 0.0880
H 0.1252 0.8771 -1.8318
C 2.3258 -2.3783 1.4957

Structure: O=S(=O)(N[C@@H]1CC[C@H]2CCCC[C@@H]2C1)c1ccc2n[nH]cc2c1

20
C5H11NO3
O 0.9574 1.8669 1.3942
H -1.3156 -1.5757 -0.4373
H 1.0389 -1.5694 -1.2398
O 1.2595 -0.2293 2.1500
H -2.6857 1.3989 -1.0775
N 0.8492 0.0806 -0.0357
C 0.8164 -1.3711 -0.1917
C -1.6897 1.4486 -0.6487
C 0.5290 0.9028 -1.1769
H -0.4898 -3.0669 0.0337
H -0.7503 -1.7952 1.2282
O -0.8160 0.8187 -1.5689
H 1.3803 0.3005 2.9451
H 1.1012 0.5481 -2.0311
H -1.6874 0.9387 0.3170
H -1.4044 2.4908 -0.4922
C 1.0102 0.6763 1.1717
C -0.5218 -1.9880 0.1818
H 1.6157 -1.8023 0.4052
H 0.8031 1.9271 -0.9273

Structure: CCN(COC)C(=O)O